Isomers, calculated (gas phase, 298.15 K):

C15H17N3O2S2 (±1.3 kJ/mol)

isomer	ΔH relative to the lowest isomer listed (kJ/mol)
O=C(Nc1ccns1)N[C@]12CCCc3cocc3[C@H]1SCC2	19.1
O=C(Nc1ccns1)N[C@]12CCCc3cocc3[C@@H]1SCC2	0.0

C14H19N3O3 (±1.3 kJ/mol)

isomer	ΔH relative to the lowest isomer listed (kJ/mol)
CC(=O)[C@H]1OCCC[C@@H]1C(=O)N[C@@H]1CCc2n[nH]cc21	8.7
CC(=O)[C@H]1OCCC[C@H]1C(=O)N[C@H]1CCc2n[nH]cc21	6.6
CC(=O)[C@H]1OCCC[C@H]1C(=O)N[C@@H]1CCc2n[nH]cc21	6.1
CC(=O)[C@H]1OCCC[C@@H]1C(=O)N[C@H]1CCc2n[nH]cc21	0.0

C9H13NO4 (±1 kJ/mol)

isomer	ΔH relative to the lowest isomer listed (kJ/mol)
COC(=O)CC(=O)/C=C\CNC(C)=O	2.1
COC(=O)CC(=O)/C=C/CNC(C)=O	0.0

C8H18NO2P (±2 kJ/mol)

isomer	ΔH relative to the lowest isomer listed (kJ/mol)
COCC/C(=N\CP(C)C)OC	157.4
CN(CP(C)C)C(=O)CCCO	40.4
CN(CCCO)C(=O)CP(C)C	28.6
C[C@H](CP(C)C)OC(=O)CCN	0.0

C6H14N2O3S (±2 kJ/mol)

isomer	ΔH relative to the lowest isomer listed (kJ/mol)
CCCNS(=O)(=O)CNC(C)=O	12.1
CCCNC(=O)NCS(C)(=O)=O	0.0

C7H8 (±0.7 kJ/mol)

isomer	ΔH relative to the lowest isomer listed (kJ/mol)
C#C/C=C/C1CC1	7.9
C#C/C=C\C1CC1	0.0

C12H16BrF3N2O3 (±1.3 kJ/mol)

isomer	ΔH relative to the lowest isomer listed (kJ/mol)
CCO[C@]1([C@H](CO)OC)C[C@@H](Br)c2c1cnn2C(F)(F)F	5.0
CCO[C@]1([C@@H](CO)OC)C[C@@H](Br)c2c1cnn2C(F)(F)F	4.8
CCO[C@]1([C@H](CO)OC)C[C@H](Br)c2c1cnn2C(F)(F)F	4.2
CCO[C@]1([C@@H](CO)OC)C[C@H](Br)c2c1cnn2C(F)(F)F	0.0

C9H12O2 (±2 kJ/mol)

isomer	ΔH relative to the lowest isomer listed (kJ/mol)
C#CCC(=O)[C@H](O)C1CCC1	298.7
C#CCCC(=O)OCC1CC1	268.1
CC(=O)C[C@H]1C[C@@H]1/C=C/C=O	188.8
CC(=O)/C=C/C(=O)CC1CC1	188.2
CC(O)(O)Cc1ccccc1	0.0